Conformers (computed, isolated molecules, atoms numbered as in the SMILES, hydrogens last, machine-learned potential, ±0.004 eV)

**S/C(=C\c1ccncc1)C1CC1**

conformer: shape, ΔE (eV)
- 1: H13-S1-C2-C3 179°; C2-C3-C4-C5 -159°; S1-C2-C10-C11 -80°, 0.000
- 2: H13-S1-C2-C3 13°; C2-C3-C4-C5 -139°; S1-C2-C10-C11 -152°, 0.017

**S/C=C(/Cc1ccccc1)C1CC1**

- 1: H14-S1-C2-C3 4°; C2-C3-C4-C5 118°; C3-C4-C5-C6 -69°; C2-C3-C11-C12 59°, 0.000
- 2: H14-S1-C2-C3 -177°; C2-C3-C4-C5 -118°; C3-C4-C5-C6 -107°; C2-C3-C11-C12 -129°, 0.006
- 3: H14-S1-C2-C3 2°; C2-C3-C4-C5 107°; C3-C4-C5-C6 133°; C2-C3-C11-C12 -137°, 0.027
- 4: H14-S1-C2-C3 178°; C2-C3-C4-C5 -108°; C3-C4-C5-C6 -131°; C2-C3-C11-C12 57°, 0.030

**S/C=C(\Cc1ccccc1)C1CC1**

- 1: H14-S1-C2-C3 -166°; C2-C3-C4-C5 -106°; C3-C4-C5-C6 -113°; C2-C3-C11-C12 26°, 0.000
- 2: H14-S1-C2-C3 -167°; C2-C3-C4-C5 -108°; C3-C4-C5-C6 -110°; C2-C3-C11-C12 -102°, 0.001
- 3: H14-S1-C2-C3 154°; C2-C3-C4-C5 91°; C3-C4-C5-C6 -19°; C2-C3-C11-C12 139°, 0.012
- 4: H14-S1-C2-C3 -29°; C2-C3-C4-C5 77°; C3-C4-C5-C6 18°; C2-C3-C11-C12 141°, 0.015

**S/C=C(\c1ccccc1)C1CC1**

- 1: H13-S1-C2-C3 -5°; C2-C3-C4-C5 127°; C2-C3-C10-C11 -90°, 0.000
- 2: H13-S1-C2-C3 5°; C2-C3-C4-C5 -120°; C2-C3-C10-C11 -31°, 0.015
- 3: H13-S1-C2-C3 171°; C2-C3-C4-C5 -128°; C2-C3-C10-C11 -102°, 0.037

**CC(=O)NC(=O)C1CC1**

- 1: C1-C2-N4-C5 1°; C2-N4-C5-O6 0°; N4-C5-C7-C8 148°, 0.000
- 2: C1-C2-N4-C5 -179°; C2-N4-C5-O6 179°; N4-C5-C7-C8 146°, 0.054
- 3: C1-C2-N4-C5 0°; C2-N4-C5-O6 0°; N4-C5-C7-C8 -35°, 0.118
- 4: C1-C2-N4-C5 -3°; C2-N4-C5-O6 -158°; N4-C5-C7-C8 164°, 0.211

**CC(C)(C)C(=O)C1CC1**

- 1: C1-C2-C5-O6 120°; C2-C5-C7-C8 -147°, 0.000
- 2: C1-C2-C5-O6 -176°; C2-C5-C7-C8 147°, 0.069